**Isomers, computed (gas phase, 298.15 K)**

C12H17NOSi (±0.011 eV)

{"isomer": "C[Si](C)(C)[C@@H]1C(=O)N[C@H]1c1ccccc1", "delta_h_relative_to_the_lowest_isomer_listed_ev": 0.000}
{"isomer": "C[Si](C)(C)[C@@H]1C(=O)N[C@@H]1c1ccccc1", "delta_h_relative_to_the_lowest_isomer_listed_ev": 0.040}

C6H8BNO2 (±0.009 eV)

{"isomer": "C#CC/N=C/C=C/B(O)O", "delta_h_relative_to_the_lowest_isomer_listed_ev": 0.000}
{"isomer": "C#CC/N=C/C=C\\B(O)O", "delta_h_relative_to_the_lowest_isomer_listed_ev": 0.005}
{"isomer": "C#CC/N=C\\C=C\\B(O)O", "delta_h_relative_to_the_lowest_isomer_listed_ev": 0.138}
{"isomer": "C#CC/N=C\\C=C/B(O)O", "delta_h_relative_to_the_lowest_isomer_listed_ev": 0.238}

C8H10O (±0.008 eV)

{"isomer": "CC#CC/C=C/C(C)=O", "delta_h_relative_to_the_lowest_isomer_listed_ev": 0.000}
{"isomer": "CC#CC/C=C\\C(C)=O", "delta_h_relative_to_the_lowest_isomer_listed_ev": 0.103}

C15H22 (±0.011 eV)

{"isomer": "CC[C@@H]1CCC[C@H](Cc2ccccc2)C1", "delta_h_relative_to_the_lowest_isomer_listed_ev": 0.000}
{"isomer": "CC[C@@H]1CCC[C@@H](Cc2ccccc2)C1", "delta_h_relative_to_the_lowest_isomer_listed_ev": 0.059}

C11H20OSi (±0.02 eV)

{"isomer": "C=C(C)[C@@H]1CC[C@H]([Si](C)(C)C)C1=O", "delta_h_relative_to_the_lowest_isomer_listed_ev": 0.000}
{"isomer": "C=C/C=C(\\C(=O)C(C)C)[Si](C)(C)C", "delta_h_relative_to_the_lowest_isomer_listed_ev": 0.633}
{"isomer": "C[Si](C)(C)[C@@H](C=O)/C=C/C1CCC1", "delta_h_relative_to_the_lowest_isomer_listed_ev": 1.180}
{"isomer": "C=CO[C@@H](/C=C/C(=C)C)[Si](C)(C)C", "delta_h_relative_to_the_lowest_isomer_listed_ev": 1.643}
{"isomer": "C#CC[Si](C)(C)[C@@H]1CC[C@H](OC)C1", "delta_h_relative_to_the_lowest_isomer_listed_ev": 1.936}
{"isomer": "C=CC/C=C/[C@@H](OC=C)[Si](C)(C)C", "delta_h_relative_to_the_lowest_isomer_listed_ev": 1.976}
{"isomer": "C=C[C@@H](O/C=C\\[Si](C)(C)C)C1CC1", "delta_h_relative_to_the_lowest_isomer_listed_ev": 2.027}
{"isomer": "C=CO[C@@H](/C=C\\C1CC1)[Si](C)(C)C", "delta_h_relative_to_the_lowest_isomer_listed_ev": 2.178}
{"isomer": "C=C[C@@H](O/C=C\\C1CC1)[Si](C)(C)C", "delta_h_relative_to_the_lowest_isomer_listed_ev": 2.245}

C7H13N (±0.008 eV)

{"isomer": "C=CC[C@@H]1C[C@H]1CN", "delta_h_relative_to_the_lowest_isomer_listed_ev": 0.000}
{"isomer": "C=CC[C@@H]1C[C@@H]1CN", "delta_h_relative_to_the_lowest_isomer_listed_ev": 0.052}

C16H28F2O4 (±0.014 eV)

{"isomer": "CCO[C@@]1(OC)C[C@@H]2CCCO[C@]2(OC)C[C@]1(CC)C(F)F", "delta_h_relative_to_the_lowest_isomer_listed_ev": 0.000}
{"isomer": "CCO[C@@]1(OC)C[C@H]2CCCO[C@@]2(OC)C[C@]1(CC)C(F)F", "delta_h_relative_to_the_lowest_isomer_listed_ev": 0.001}
{"isomer": "CCO[C@@]1(OC)C[C@H]2CCCO[C@]2(OC)C[C@@]1(CC)C(F)F", "delta_h_relative_to_the_lowest_isomer_listed_ev": 0.129}
{"isomer": "CCO[C@@]1(OC)C[C@H]2CCCO[C@@]2(OC)C[C@@]1(CC)C(F)F", "delta_h_relative_to_the_lowest_isomer_listed_ev": 0.148}

C10H17NO4 (±0.011 eV)

{"isomer": "COC(=O)[C@@H]1C[C@H](NC(C)=O)CC[C@@H]1O", "delta_h_relative_to_the_lowest_isomer_listed_ev": 0.000}
{"isomer": "COC(=O)[C@@H]1C[C@@H](NC(C)=O)CC[C@H]1O", "delta_h_relative_to_the_lowest_isomer_listed_ev": 0.034}
{"isomer": "COC(=O)[C@@H]1C[C@@H](NC(C)=O)CC[C@@H]1O", "delta_h_relative_to_the_lowest_isomer_listed_ev": 0.080}
{"isomer": "COC(=O)[C@@H]1C[C@H](NC(C)=O)CC[C@H]1O", "delta_h_relative_to_the_lowest_isomer_listed_ev": 0.092}